## Electron affinities of radicals, calculated (gas phase, 298.15 K, ±3 kJ/mol)

radical                                 anion                                    electron affinity (kJ/mol)
[C]#Cc1cccc(S(=O)(=O)NCS)c1             [C-]#Cc1cccc(S(=O)(=O)NCS)c1             357.6
C#Cc1cccc(S(=O)(=O)[N]CS)c1             C#Cc1cccc(S(=O)(=O)[N-]CS)c1             337.9
C#Cc1cccc(S(=O)(=O)NC[S])c1             C#Cc1cccc(S(=O)(=O)NC[S-])c1             278.7
[C]#Cc1cccc(S(=O)(=O)NC[N+](=O)[O-])c1  [C-]#Cc1cccc(S(=O)(=O)NC[N+](=O)[O-])c1  356.2
C#Cc1cccc(S(=O)(=O)[N]C[N+](=O)[O-])c1  C#Cc1cccc(S(=O)(=O)[N-]C[N+](=O)[O-])c1  394.9
C=CC[N]S(=O)(=O)c1cccc(Br)c1            C=CC[N-]S(=O)(=O)c1cccc(Br)c1            328.3
C=CC[N]S(=O)(=O)c1cccc(C#N)c1           C=CC[N-]S(=O)(=O)c1cccc(C#N)c1           343.0
C=CC[N]S(=O)(=O)c1cccc(C(=O)O)c1        C=CC[N-]S(=O)(=O)c1cccc(C(=O)O)c1        327.7
C=CCNS(=O)(=O)c1cccc(C([O])=O)c1        C=CCNS(=O)(=O)c1cccc(C(=O)[O-])c1        393.4
C=CC[N]S(=O)(=O)c1cccc(C(C)(C)C)c1      C=CC[N-]S(=O)(=O)c1cccc(C(C)(C)C)c1      307.6
C=CC[N]S(=O)(=O)c1cccc(C(C)=O)c1        C=CC[N-]S(=O)(=O)c1cccc(C(C)=O)c1        340.3
[CH2]C(=O)c1cccc(S(=O)(=O)NCC=C)c1      C=CCNS(=O)(=O)c1cccc(C([CH2-])=O)c1      240.4
C=CC[N]S(=O)(=O)c1cccc(C(N)=O)c1        C=CC[N-]S(=O)(=O)c1cccc(C(N)=O)c1        339.3
C=CCNS(=O)(=O)c1cccc(C([NH])=O)c1       C=CCNS(=O)(=O)c1cccc(C([NH-])=O)c1       337.7
C=CC[N]S(=O)(=O)c1cccc(C2CC2)c1         C=CC[N-]S(=O)(=O)c1cccc(C2CC2)c1         307.7
C=CC[N]S(=O)(=O)c1cccc(CC)c1            C=CC[N-]S(=O)(=O)c1cccc(CC)c1            315.6
C=CC[N]S(=O)(=O)c1cccc(CN)c1            C=CC[N-]S(=O)(=O)c1cccc(CN)c1            313.0
C=CCNS(=O)(=O)c1cccc(C[NH])c1           C=CCNS(=O)(=O)c1cccc(C[NH-])c1           151.7
C=CC[N]S(=O)(=O)c1cccc(Cl)c1            C=CC[N-]S(=O)(=O)c1cccc(Cl)c1            326.9